**Calculated conformers of C[C@@H](n1c(O)cc2c1O[C@H](F)[C@H]2CO)[Si](C)(C)CC(F)(F)F (isolated molecules, atoms numbered as in the SMILES, hydrogens last, ±0.4 kJ/mol)**

conformer: shape | relative energy (kJ/mol)
1: C1-C2-N3-C4 -137°; N3-C4-O5-H27 168°; C10-C12-C13-O14 58°; C12-C13-O14-H33 52°; C1-C2-Si15-C16 -57° | 0.00
2: C1-C2-N3-C4 64°; N3-C4-O5-H27 -177°; C10-C12-C13-O14 57°; C12-C13-O14-H33 50°; C1-C2-Si15-C16 -45° | 3.12
3: C1-C2-N3-C4 -138°; N3-C4-O5-H27 166°; C10-C12-C13-O14 -66°; C12-C13-O14-H33 178°; C1-C2-Si15-C16 -44° | 4.74
4: C1-C2-N3-C4 -136°; N3-C4-O5-H27 163°; C10-C12-C13-O14 169°; C12-C13-O14-H33 -59°; C1-C2-Si15-C16 178° | 7.35
5: C1-C2-N3-C4 65°; N3-C4-O5-H27 -179°; C10-C12-C13-O14 -66°; C12-C13-O14-H33 178°; C1-C2-Si15-C16 -42° | 8.39